Bond dissociation enthalpies, calculated (isolated molecules, 298.15 K, ±2 kJ/mol):

NC(=S)Cc1cccs1

bond: radicals formed, bond dissociation enthalpy (kJ/mol)
- C-H: NC(=S)Cc1cc[c]s1 + hydrogen atom ([H]), 493
- C-H: NC(=S)Cc1c[c]cs1 + hydrogen atom ([H]), 484
- C-H: NC(=S)Cc1[c]ccs1 + hydrogen atom ([H]), 483
- C-N: amino radical ([NH2]) + S=[C]Cc1cccs1, 422
- C-C: [CH2]C(N)=S + [c]1cccs1, 414
- N-H: [NH]C(=S)Cc1cccs1 + hydrogen atom ([H]), 402
- C-H: NC(=S)[CH]c1cccs1 + hydrogen atom ([H]), 341
- C-C: N[C]=S + [CH2]c1cccs1, 297

C#CCC(=S)OCC#CC

- C-H: [C]#CCC(=S)OCC#CC + hydrogen atom ([H]), 559
- C-C: [C]#CCOC(=S)CC#C + methyl radical ([CH3]), 531
- C-C: C#CCC(=S)O[CH2] + [C]#CC, 507
- C-C: [C]#C + [CH2]C(=S)OCC#CC, 468
- C-O: C#CC[C]=S + CC#CC[O], 402
- C-H: C#CCC(=S)OCC#C[CH2] + hydrogen atom ([H]), 383
- C-H: C#CCC(=S)O[CH]C#CC + hydrogen atom ([H]), 367
- C-H: C#C[CH]C(=S)OCC#CC + hydrogen atom ([H]), 338
- C-C: C#C[CH2] + CC#CCO[C]=S, 317
- C-O: C#CCC([O])=S + [CH2]C#CC, 203

C#CCCC(=S)OCO

- C-H: [C]#CCCC(=S)OCO + hydrogen atom ([H]), 559
- C-C: [C]#C + [CH2]CC(=S)OCO, 524
- O-H: C#CCCC(=S)OC[O] + hydrogen atom ([H]), 434
- C-O: C#CCCC(=S)O[CH2] + hydroxyl radical ([OH]), 422
- C-H: C#CCCC(=S)O[CH]O + hydrogen atom ([H]), 412
- C-O: C#CCC[C]=S + [O]CO, 396
- C-C: C#CC[CH2] + OCO[C]=S, 379
- C-H: C#C[CH]CC(=S)OCO + hydrogen atom ([H]), 375
- C-H: C#CC[CH]C(=S)OCO + hydrogen atom ([H]), 368
- C-O: C#CCCC([O])=S + [CH2]O, 284
- C-C: C#C[CH2] + [CH2]C(=S)OCO, 283

C#CCCC(=S)OCc1ccc(C(F)(F)F)cc1

- C-H: [C]#CCCC(=S)OCc1ccc(C(F)(F)F)cc1 + hydrogen atom ([H]), 558
- C-C: [C]#C + [CH2]CC(=S)OCc1ccc(C(F)(F)F)cc1, 526
- C-F: C#CCCC(=S)OCc1ccc([C](F)F)cc1 + fluorine atom ([F]), 499
- C-H: C#CCCC(=S)OCc1c[c]c(C(F)(F)F)cc1 + hydrogen atom ([H]), 478
- C-H: C#CCCC(=S)OCc1[c]cc(C(F)(F)F)cc1 + hydrogen atom ([H]), 474
- C-C: C#CCCC(=S)OCc1cc[c]cc1 + F[C](F)F, 462
- C-C: C#CCCC(=S)O[CH2] + FC(F)(F)c1cc[c]cc1, 429
- C-O: C#CCC[C]=S + [O]Cc1ccc(C(F)(F)F)cc1, 401
- C-C: C#CC[CH2] + FC(F)(F)c1ccc(CO[C]=S)cc1, 379
- C-H: C#C[CH]CC(=S)OCc1ccc(C(F)(F)F)cc1 + hydrogen atom ([H]), 378
- C-H: C#CC[CH]C(=S)OCc1ccc(C(F)(F)F)cc1 + hydrogen atom ([H]), 373
- C-H: C#CCCC(=S)O[CH]c1ccc(C(F)(F)F)cc1 + hydrogen atom ([H]), 362
- C-C: C#C[CH2] + [CH2]C(=S)OCc1ccc(C(F)(F)F)cc1, 285
- C-O: C#CCCC([O])=S + [CH2]c1ccc(C(F)(F)F)cc1, 215

C#CCCOC(=S)CC(=C)C

- C-H: [C]#CCCOC(=S)CC(=C)C + hydrogen atom ([H]), 559
- C-C: [C]#C + [CH2]COC(=S)CC(=C)C, 524
- C-H: [CH]=C(C)CC(=S)OCCC#C + hydrogen atom ([H]), 469
- C-C: C#CCCOC(=S)C[C]=C + methyl radical ([CH3]), 423
- C-H: C#CC[CH]OC(=S)CC(=C)C + hydrogen atom ([H]), 415
- C-O: C#CCC[O] + C=C(C)C[C]=S, 396
- C-H: C#C[CH]COC(=S)CC(=C)C + hydrogen atom ([H]), 378
- C-H: C#CCCOC(=S)CC([CH2])=C + hydrogen atom ([H]), 371
- C-C: C#CCCOC([CH2])=S + C=[C]C, 366
- C-H: C#CCCOC(=S)[CH]C(=C)C + hydrogen atom ([H]), 336
- C-C: C#C[CH2] + [CH2]OC(=S)CC(=C)C, 327
- C-C: C#CCCO[C]=S + [CH2]C(=C)C, 319
- C-O: C#CC[CH2] + C=C(C)CC([O])=S, 266

C#CCCOC(=S)CC(C)C

- C-H: [C]#CCCOC(=S)CC(C)C + hydrogen atom ([H]), 558
- C-C: [C]#C + [CH2]COC(=S)CC(C)C, 524
- C-H: C#CCCOC(=S)CC([CH2])C + hydrogen atom ([H]), 427
- C-H: C#CC[CH]OC(=S)CC(C)C + hydrogen atom ([H]), 414
- C-H: C#CCCOC(=S)C[C](C)C + hydrogen atom ([H]), 403
- C-O: C#CCC[O] + CC(C)C[C]=S, 398
- C-C: C#CCCO[C]=S + [CH2]C(C)C, 379
- C-H: C#C[CH]COC(=S)CC(C)C + hydrogen atom ([H]), 376
- C-C: C#CCCOC(=S)C[CH]C + methyl radical ([CH3]), 371
- C-H: C#CCCOC(=S)[CH]C(C)C + hydrogen atom ([H]), 370
- C-C: C#C[CH2] + [CH2]OC(=S)CC(C)C, 327
- C-C: C#CCCOC([CH2])=S + isopropyl radical (C[CH]C), 326
- C-O: C#CC[CH2] + CC(C)CC([O])=S, 272

C#CCCOC(=S)CS(C)=O

- C-H: [C]#CCCOC(=S)CS(C)=O + hydrogen atom ([H]), 558
- C-C: [C]#C + [CH2]COC(=S)CS(C)=O, 525
- C-H: C#CCCOC(=S)CS([CH2])=O + hydrogen atom ([H]), 423
- C-H: C#CC[CH]OC(=S)CS(C)=O + hydrogen atom ([H]), 415
- C-O: C#CCC[O] + CS(=O)C[C]=S, 393
- C-H: C#CCCOC(=S)[CH]S(C)=O + hydrogen atom ([H]), 378
- C-H: C#C[CH]COC(=S)CS(C)=O + hydrogen atom ([H]), 375
- C-C: C#CCCO[C]=S + [CH2]S(C)=O, 370
- C-C: C#C[CH2] + [CH2]OC(=S)CS(C)=O, 328
- C-O: C#CC[CH2] + CS(=O)CC([O])=S, 270
- C-S: C#CCCOC(=S)C[S]=O + methyl radical ([CH3]), 231
- C-S: C#CCCOC([CH2])=S + C[S]=O, 176

C#CCCOC(=S)Cc1ccc(OC)cc1

- C-H: [C]#CCCOC(=S)Cc1ccc(OC)cc1 + hydrogen atom ([H]), 558
- C-C: [C]#C + [CH2]COC(=S)Cc1ccc(OC)cc1, 525
- C-H: C#CCCOC(=S)Cc1[c]cc(OC)cc1 + hydrogen atom ([H]), 472
- C-H: C#CCCOC(=S)Cc1c[c]c(OC)cc1 + hydrogen atom ([H]), 471
- C-O: C#CCCOC(=S)Cc1cc[c]cc1 + methoxy radical (C[O]), 426
- C-H: C#CC[CH]OC(=S)Cc1ccc(OC)cc1 + hydrogen atom ([H]), 415
- C-H: C#CCCOC(=S)Cc1ccc(O[CH2])cc1 + hydrogen atom ([H]), 408
- C-O: C#CCC[O] + COc1ccc(C[C]=S)cc1, 402
- C-C: C#CCCOC([CH2])=S + COc1cc[c]cc1, 390
- C-H: C#C[CH]COC(=S)Cc1ccc(OC)cc1 + hydrogen atom ([H]), 378
- C-H: C#CCCOC(=S)[CH]c1ccc(OC)cc1 + hydrogen atom ([H]), 334
- C-C: C#C[CH2] + [CH2]OC(=S)Cc1ccc(OC)cc1, 329
- C-C: C#CCCO[C]=S + [CH2]c1ccc(OC)cc1, 325
- C-O: C#CCCOC(=S)Cc1ccc([O])cc1 + methyl radical ([CH3]), 269
- C-O: C#CC[CH2] + COc1ccc(CC([O])=S)cc1, 267